## Enthalpies of isomers, computed (isolated molecules, 298.15 K)

### C18H20N2O3S (±4 kJ/mol)

| isomer | enthalpy above the lowest of these (kJ/mol) |
| --- | --- |
| O=CCOC(=O)c1ccc(CSC2CCCCC2)c2nccnc12 | 0.0 |
| Cc1cc(C(C)C)ccc1C#Cc1cnc(CO)c(S(C)(=O)=O)n1 | 187.0 |

### C10H19NO2S (±1 kJ/mol)

| isomer | enthalpy above the lowest of these (kJ/mol) |
| --- | --- |
| CC(=O)[C@H]1C[C@H](OC(C)(C)C)SN1C | 0.0 |
| CC(=O)[C@H]1C[C@@H](OC(C)(C)C)SN1C | 6.9 |

### C9H10N2O (±0.9 kJ/mol)

| isomer | enthalpy above the lowest of these (kJ/mol) |
| --- | --- |
| CC(=O)/N=C/c1ccc(N)cc1 | 0.0 |
| CC(=O)/N=C\c1ccc(N)cc1 | 14.0 |

### C15H15NO (±1.1 kJ/mol)

| isomer | enthalpy above the lowest of these (kJ/mol) |
| --- | --- |
| Cc1ccc([C@H](O)/C=C/c2ccncc2)cc1 | 0.0 |
| Cc1ccc([C@H](O)/C=C\c2ccncc2)cc1 | 9.9 |

### C11H12ClNO2S (±3 kJ/mol)

| isomer | enthalpy above the lowest of these (kJ/mol) |
| --- | --- |
| CC(=O)NCSC(=O)Cc1ccc(Cl)cc1 | 0.0 |
| CC(=O)NCC(=O)SCc1ccc(Cl)cc1 | 7.0 |
| CC(=O)NCOC(=S)Cc1ccc(Cl)cc1 | 40.4 |

### C7H13N (±0.8 kJ/mol)

| isomer | enthalpy above the lowest of these (kJ/mol) |
| --- | --- |
| C=CC/C=C/CCN | 0.0 |
| C=CC/C=C\CCN | 3.1 |